# Conformers of CCCC(=O)/C=C\CN(C)C (computed, gas phase, atoms numbered as in the SMILES, hydrogens last, from a machine-learned potential, ±0.4 kJ/mol)

| conformer | shape | ΔE (kJ/mol) |
| --- | --- | --- |
| 1 | C1-C2-C3-C4 71°; C2-C3-C4-O5 10°; C3-C4-C6-C7 165°; C6-C7-C8-N9 -158°; C7-C8-N9-C10 -169° | 0.00 |
| 2 | C1-C2-C3-C4 180°; C2-C3-C4-O5 1°; C3-C4-C6-C7 -167°; C6-C7-C8-N9 162°; C7-C8-N9-C10 169° | 0.03 |
| 3 | C1-C2-C3-C4 -59°; C2-C3-C4-O5 117°; C3-C4-C6-C7 152°; C6-C7-C8-N9 -146°; C7-C8-N9-C10 70° | 2.07 |
| 4 | C1-C2-C3-C4 180°; C2-C3-C4-O5 -108°; C3-C4-C6-C7 -165°; C6-C7-C8-N9 162°; C7-C8-N9-C10 168° | 2.80 |
| 5 | C1-C2-C3-C4 -71°; C2-C3-C4-O5 -11°; C3-C4-C6-C7 -166°; C6-C7-C8-N9 -123°; C7-C8-N9-C10 71° | 4.29 |